**Heats of reaction (calculated, gas phase, 298.15 K, from a machine-learned potential, ±0.03 eV)**

reaction: type, ΔH (eV), ΔG (eV), log10 K
CS(=O)(=O)c1nc(Cc2ccccc2)co1 + ClCl (chlorine) → CS(=O)(=O)c1nc(Cc2cccc(Cl)c2)co1 + Cl (hydrogen chloride): chlorination of the aromatic ring, -1.280, -1.243, 21.0
CS(=O)(=O)c1nc(N)co1 + ClCl (chlorine) → CS(=O)(=O)c1nc(N)c(Cl)o1 + Cl (hydrogen chloride): chlorination of the aromatic ring, -1.096, -1.075, 18.2
CSc1coc(Br)n1 + O[N+](=O)[O-] (nitric acid) → CSc1nc(Br)oc1[N+](=O)[O-] + O (water): nitration of the aromatic ring with nitric acid, -1.059, -0.988, 16.7
CSc1coc(C(C)C)n1 + ClCl (chlorine) → CSc1coc(C(C)CCl)n1 + Cl (hydrogen chloride): chlorination of a saturated carbon, -1.183, -1.161, 19.6
CSc1coc(C2CC2)n1 + OO (hydrogen peroxide) → CS(=O)c1coc(C2CC2)n1 + O (water): oxidation of the sulfur atom with hydrogen peroxide, -2.140, -2.066, 34.9
CSc1coc(C=O)n1 + [H][H] (hydrogen) → CSc1coc(CO)n1: hydrogenation of the C=O bond, -0.882, -0.542, 9.2
CSc1coc(CO)n1 + C (methane) → CO (methanol) + CSc1coc(C)n1: exchange of groups with methane, 0.145, 0.057, -1.0
CSc1coc(F)n1 + ClCl (chlorine) → Fc1nc(SCCl)co1 + Cl (hydrogen chloride): chlorination of a saturated carbon, -1.159, -1.122, 19.0
CSc1coc(N(C)C)n1 + ClCl (chlorine) → CSc1coc(N(C)CCl)n1 + Cl (hydrogen chloride): chlorination of a saturated carbon, -1.360, -1.321, 22.3
CSc1coc(NC(C)=O)n1 + O (water) → CC(=O)O (acetic acid) + CSc1coc(N)n1: hydrolysis of the C(=O)-N bond, -0.065, -0.142, 2.4
CSc1coc(S)n1 + ClCl (chlorine) → Sc1nc(SCCl)co1 + Cl (hydrogen chloride): chlorination of a saturated carbon, -1.171, -1.131, 19.1
CSc1coc(SC)n1 + O[N+](=O)[O-] (nitric acid) → CSc1nc(SC)c([N+](=O)[O-])o1 + O (water): nitration of the aromatic ring with nitric acid, -1.089, -1.014, 17.1